Deprotonation enthalpies, computed (gas phase, 298.15 K, ±0.5 kcal/mol):

OCc1ccc(C(F)(F)F)[nH]1:

ion formed: atom | deprotonation enthalpy (kcal/mol)
OCc1ccc(C(F)(F)F)[n-]1: N | 335.7
[O-]Cc1ccc(C(F)(F)F)[nH]1: O | 355.4

OCc1ccc(C2CC2)[nH]1:

OCc1ccc(C2CC2)[n-]1: N | 349.1
[O-]Cc1ccc(C2CC2)[nH]1: O | 365.7

OCc1ccc(O)[nH]1:

[O-]c1ccc(CO)[nH]1: O | 343.2
OCc1ccc(O)[n-]1: N | 345.7
[O-]Cc1ccc(O)[nH]1: O | 367.0

Oc1ccc(Cc2ccccc2)[nH]1:

[O-]c1ccc(Cc2ccccc2)[nH]1: O | 346.1
Oc1ccc(Cc2ccccc2)[n-]1: N | 348.2

Oc1ccc(F)[nH]1:

Oc1ccc(F)[n-]1: N | 342.3
[O-]c1ccc(F)[nH]1: O | 345.4

Oc1ccc(O)[nH]1:

Oc1ccc(O)[n-]1: N | 346.7
[O-]c1ccc(O)[nH]1: O | 349.3

Oc1ccc(S)[nH]1:

[O-]c1ccc(S)[nH]1: O | 341.1
Oc1ccc([S-])[nH]1: S | 342.3
Oc1ccc(S)[n-]1: N | 344.8

Sc1ccc(Cc2ccccc2)[nH]1:

[S-]c1ccc(Cc2ccccc2)[nH]1: S | 339.4
Sc1ccc(Cc2ccccc2)[n-]1: N | 347.5